Computed reaction energies (gas phase, 298.15 K, ±0.6 kcal/mol)

reaction: type | heat of reaction (kcal/mol) | Gibbs energy of reaction (kcal/mol)
C=CC=COC(F)(F)F + methane, C ⇌ propene, C=CC + C=COC(F)(F)F: exchange of groups with methane | 7.8 | 5.4
C=CC=CON=O + 1,3-butadiene, C=CC=C ⇌ O=NOC=CC1CC=CCC1: Diels-Alder reaction with 1,3-butadiene | -35.8 | -21.3
C=CC=CP(=O)(O)O + water, O ⇌ CC(O)C=CP(=O)(O)O: addition of water to the C=C bond | -8.0 | 3.2
C=CC=CSC + water, O ⇌ C=CCC(O)SC: addition of water to the C=C bond | -7.4 | 4.0